Conformers (calculated, isolated molecules, atoms numbered as in the SMILES, hydrogens last, machine-learned potential, ±0.004 eV):

[SiH3][C@H]1C=C[C@@H](c2cccs2)C=C1:

conformer,shape,ΔE (eV)
1,C4-C5-C6-C7 -117°,0.000
2,C4-C5-C6-C7 61°,0.022

C1=CC(Cc2ccccc2)C=CN1:

conformer,shape,ΔE (eV)
1,C2-C3-C4-C5 -61°; C3-C4-C5-C6 100°,0.000
2,C2-C3-C4-C5 62°; C3-C4-C5-C6 90°,0.014

CC(=O)CC1C=CNC=C1:

conformer,shape,ΔE (eV)
1,C1-C2-C4-C5 -166°; C2-C4-C5-C6 -172°,0.000
2,C1-C2-C4-C5 64°; C2-C4-C5-C6 45°,0.062
3,C1-C2-C4-C5 80°; C2-C4-C5-C6 -175°,0.067

CC(=O)NC1C=CNC=C1:

conformer,shape,ΔE (eV)
1,C1-C2-N4-C5 -174°; C2-N4-C5-C6 87°,0.000
2,C1-C2-N4-C5 11°; C2-N4-C5-C6 -146°,0.108
3,C1-C2-N4-C5 177°; C2-N4-C5-C6 63°,0.137
4,C1-C2-N4-C5 0°; C2-N4-C5-C6 63°,0.164